Computed conformers (isolated molecules, atoms numbered as in the SMILES, hydrogens last, machine-learned potential, ±0.1 kcal/mol):

**C[C@@H]1CCCC[C@@H](C(=O)Oc2nncc3onnc23)C1**

conformer	shape	energy above the lowest (kcal/mol)
1	C6-C7-C8-O9 121°; C7-C8-O10-C11 -179°; C8-O10-C11-N12 -117°	0.00
2	C6-C7-C8-O9 26°; C7-C8-O10-C11 -178°; C8-O10-C11-N12 117°	0.06
3	C6-C7-C8-O9 19°; C7-C8-O10-C11 -171°; C8-O10-C11-N12 -122°	0.10
4	C6-C7-C8-O9 129°; C7-C8-O10-C11 177°; C8-O10-C11-N12 123°	0.12
5	C6-C7-C8-O9 101°; C7-C8-O10-C11 174°; C8-O10-C11-N12 121°	0.43

**C[S@@](=O)CC[C@H](Cl)C#N**

conformer	shape	energy above the lowest (kcal/mol)
1	C1-S2-C4-C5 -170°; S2-C4-C5-C6 77°; C4-C5-C6-Cl7 -180°	0.00
2	C1-S2-C4-C5 -168°; S2-C4-C5-C6 -61°; C4-C5-C6-Cl7 -59°	1.03
3	C1-S2-C4-C5 -71°; S2-C4-C5-C6 -172°; C4-C5-C6-Cl7 63°	1.70
4	C1-S2-C4-C5 -66°; S2-C4-C5-C6 -159°; C4-C5-C6-Cl7 -61°	1.87

**CNc1conn1**

conformer	shape	energy above the lowest (kcal/mol)
1	C1-N2-C3-C4 -18°	0.00
2	C1-N2-C3-C4 163°	1.42

**C#CC[C@@H](O)[C@@H](O)CC(=O)O**

conformer	shape	energy above the lowest (kcal/mol)
1	C2-C3-C4-O5 159°; C3-C4-O5-H16 82°; C3-C4-C6-O7 -64°; C4-C6-O7-H18 -173°; C4-C6-C8-C9 177°; hydrogen bond O5-H···O7 2.16 Å; hydrogen bond O7-H···O10 2.06 Å	0.00
2	C2-C3-C4-O5 53°; C3-C4-O5-H16 -51°; C3-C4-C6-O7 -65°; C4-C6-O7-H18 -48°; C4-C6-C8-C9 64°; hydrogen bond O7-H···O5 2.17 Å	1.04
3	C2-C3-C4-O5 51°; C3-C4-O5-H16 -47°; C3-C4-C6-O7 -65°; C4-C6-O7-H18 -48°; C4-C6-C8-C9 55°; hydrogen bond O7-H···O5 2.19 Å	1.07
4	C2-C3-C4-O5 57°; C3-C4-O5-H16 -50°; C3-C4-C6-O7 56°; C4-C6-O7-H18 177°; C4-C6-C8-C9 170°	1.50
5	C2-C3-C4-O5 54°; C3-C4-O5-H16 -48°; C3-C4-C6-O7 -64°; C4-C6-O7-H18 -52°; C4-C6-C8-C9 171°; hydrogen bond O11-H···O7 1.83 Å	1.62

**COC(=O)/N=C/C=C\B(O)O**

conformer	shape	energy above the lowest (kcal/mol)
1	C1-O2-C3-O4 -1°; O2-C3-N5-C6 -137°; N5-C6-C7-C8 -178°; C7-C8-B9-O10 -169°; C8-B9-O10-H18 1°	0.00
2	C1-O2-C3-O4 2°; O2-C3-N5-C6 147°; N5-C6-C7-C8 -177°; C7-C8-B9-O10 42°; C8-B9-O10-H18 3°	0.67
3	C1-O2-C3-O4 2°; O2-C3-N5-C6 143°; N5-C6-C7-C8 179°; C7-C8-B9-O10 176°; C8-B9-O10-H18 180°	2.17
4	C1-O2-C3-O4 -1°; O2-C3-N5-C6 -168°; N5-C6-C7-C8 -3°; C7-C8-B9-O10 -92°; C8-B9-O10-H18 179°	4.47

**CC(=O)O[C@@H](C=O)/C=C\[S@@](C)=O**

conformer	shape	energy above the lowest (kcal/mol)
1	C1-C2-O4-C5 178°; C2-O4-C5-C6 67°; O4-C5-C6-O7 -175°; O4-C5-C8-C9 151°; C8-C9-S10-C11 112°	0.00
2	C1-C2-O4-C5 -178°; C2-O4-C5-C6 -57°; O4-C5-C6-O7 167°; O4-C5-C8-C9 151°; C8-C9-S10-C11 117°	0.26
3	C1-C2-O4-C5 -172°; C2-O4-C5-C6 72°; O4-C5-C6-O7 5°; O4-C5-C8-C9 159°; C8-C9-S10-C11 -109°	0.37
4	C1-C2-O4-C5 172°; C2-O4-C5-C6 -59°; O4-C5-C6-O7 -18°; O4-C5-C8-C9 159°; C8-C9-S10-C11 -118°	1.50
5	C1-C2-O4-C5 -175°; C2-O4-C5-C6 53°; O4-C5-C6-O7 -161°; O4-C5-C8-C9 -36°; C8-C9-S10-C11 -154°	1.92